# Electron affinities of radicals (computed, isolated molecules, 298.15 K, from a machine-learned potential, ±0.02 eV)

radical: anion; electron affinity (eV)
- CN(CO)C(=O)[CH]C=O: CN(CO)C(=O)[CH-]C=O; 2.874
- CN(C[O])C(=O)CC=O: CN(C[O-])C(=O)CC=O; 2.990